## Computed conformers (gas phase, atoms numbered as in the SMILES, hydrogens last, from a machine-learned potential, ±0.4 kJ/mol)

### CC(C)n1nccc1C(C)(C)C

conformer	shape	energy above the lowest (kJ/mol)
1	C1-C2-N4-N5 62°; C7-C8-C9-C10 0°	0.0
2	C1-C2-N4-N5 36°; C7-C8-C9-C10 -159°	16.8
3	C1-C2-N4-N5 -95°; C7-C8-C9-C10 15°	29.9

### CC(C)n1ncnc1CCO

conformer	shape	energy above the lowest (kJ/mol)
1	C1-C2-N4-N5 61°; N7-C8-C9-C10 -11°; C8-C9-C10-O11 63°; C9-C10-O11-H24 -64°; hydrogen bond O11-H···N7 2.08 Å	0.0
2	C1-C2-N4-N5 -105°; N7-C8-C9-C10 19°; C8-C9-C10-O11 -65°; C9-C10-O11-H24 62°; hydrogen bond O11-H···N7 2.05 Å	7.7
3	C1-C2-N4-N5 60°; N7-C8-C9-C10 -89°; C8-C9-C10-O11 -67°; C9-C10-O11-H24 173°	9.3